## Calculated electron affinities of radicals (gas phase, 298.15 K, from a machine-learned potential, ±0.5 kcal/mol)

radical,anion,electron affinity (kcal/mol)
[C]#CCC(C=O)C=CC=C,[C-]#CCC(C=O)C=CC=C,76.3
C#CC[C](C=O)C=CC=C,C#CC[C-](C=O)C=CC=C,50.1
[NH]c1cccnc1C(=O)Nc1nncc2c1CCCCC2,[NH-]c1cccnc1C(=O)Nc1nncc2c1CCCCC2,60.0
Nc1cccnc1C(=O)[N]c1nncc2c1CCCCC2,Nc1cccnc1C(=O)[N-]c1nncc2c1CCCCC2,70.1
C=C[C](N)C(=O)NC,C=C[C-](N)C(=O)NC,30.1
C=CC([NH])C(=O)NC,C=CC([NH-])C(=O)NC,38.6
C=CC(N)C(=O)[N]C,C=CC(N)C(=O)[N-]C,66.8
CN(C)CC(=N[O])P(C)C,CN(C)CC(=N[O-])P(C)C,42.7